## Heats of reaction, calculated (gas phase, 298.15 K, ±2 kJ/mol)

reaction,heat of reaction (kJ/mol),Gibbs energy of reaction (kJ/mol)
CC(=O)c1nncs1 + ClCl → O=C(CCl)c1nncs1 + Cl,-97,-94
CC(=O)c1nncs1 + [H][H] → CC(O)c1nncs1,-57,-19